**Enthalpies of homolysis of Oc1cccc(S)n1, computed (gas phase, 298.15 K, ±0.5 kcal/mol)**

| bond | radicals formed | enthalpy of homolysis (kcal/mol) |
| --- | --- | --- |
| C-O | [OH] (hydroxyl radical) + Sc1ccc[c]n1 | 115.2 |
| C-S | Oc1ccc[c]n1 + [SH] (sulfanyl radical) | 85.8 |
| O-H | [O]c1cccc(S)n1 + [H] (hydrogen atom) | 94.9 |
| C-H | Oc1[c]ccc(S)n1 + [H] (hydrogen atom) | 115.8 |
| C-H | Oc1c[c]cc(S)n1 + [H] (hydrogen atom) | 112.7 |
| C-H | Oc1cc[c]c(S)n1 + [H] (hydrogen atom) | 115.3 |
| S-H | Oc1cccc([S])n1 + [H] (hydrogen atom) | 84.8 |